Computed conformers (gas phase, atoms numbered as in the SMILES, hydrogens last, from a machine-learned potential, ±0.1 kcal/mol):

CP(C)C=C=CCC#N:

| conformer | shape | energy above the lowest (kcal/mol) |
| --- | --- | --- |
| 1 | C1-P2-C4-C5 -15°; C5-C6-C7-C8 -116° | 0.00 |
| 2 | C1-P2-C4-C5 -12°; C5-C6-C7-C8 -112° | 0.01 |
| 3 | C1-P2-C4-C5 -49°; C5-C6-C7-C8 -116° | 1.37 |

COC(=O)c1csc(CO)n1:

| conformer | shape | energy above the lowest (kcal/mol) |
| --- | --- | --- |
| 1 | C1-O2-C3-O4 0°; O2-C3-C5-C6 -179°; S7-C8-C9-O10 176°; C8-C9-O10-H18 4°; hydrogen bond O10-H···N11 2.07 Å | 0.00 |
| 2 | C1-O2-C3-O4 0°; O2-C3-C5-C6 1°; S7-C8-C9-O10 -175°; C8-C9-O10-H18 -7°; hydrogen bond O10-H···N11 2.08 Å | 0.54 |
| 3 | C1-O2-C3-O4 0°; O2-C3-C5-C6 -179°; S7-C8-C9-O10 14°; C8-C9-O10-H18 -169° | 1.15 |
| 4 | C1-O2-C3-O4 0°; O2-C3-C5-C6 -178°; S7-C8-C9-O10 -75°; C8-C9-O10-H18 67° | 2.70 |

CC#Cc1cccc(/C=C/C=O)c1:

| conformer | shape | energy above the lowest (kcal/mol) |
| --- | --- | --- |
| 1 | C7-C8-C9-C10 -2°; C9-C10-C11-O12 -180° | 0.00 |
| 2 | C7-C8-C9-C10 -179°; C9-C10-C11-O12 -179° | 0.04 |
| 3 | C7-C8-C9-C10 -178°; C9-C10-C11-O12 -1° | 2.00 |
| 4 | C7-C8-C9-C10 -179°; C9-C10-C11-O12 -1° | 2.00 |
| 5 | C7-C8-C9-C10 3°; C9-C10-C11-O12 -1° | 2.06 |

CC#Cc1cccc(/C=C\C=O)c1:

| conformer | shape | energy above the lowest (kcal/mol) |
| --- | --- | --- |
| 1 | C7-C8-C9-C10 142°; C9-C10-C11-O12 173° | 0.00 |
| 2 | C7-C8-C9-C10 90°; C9-C10-C11-O12 -180° | 1.66 |
| 3 | C7-C8-C9-C10 -3°; C9-C10-C11-O12 3° | 2.57 |
| 4 | C7-C8-C9-C10 -178°; C9-C10-C11-O12 -2° | 2.89 |

Oc1ccc(CCc2nnsn2)cc1O:

| conformer | shape | energy above the lowest (kcal/mol) |
| --- | --- | --- |
| 1 | H16-O1-C2-C3 -179°; C4-C5-C6-C7 -83°; C5-C6-C7-C8 -57°; C6-C7-C8-N9 -57°; C13-C14-O15-H24 -2° | 0.00 |
| 2 | H16-O1-C2-C3 0°; C4-C5-C6-C7 -95°; C5-C6-C7-C8 58°; C6-C7-C8-N9 59°; C13-C14-O15-H24 179° | 0.22 |
| 3 | H16-O1-C2-C3 180°; C4-C5-C6-C7 98°; C5-C6-C7-C8 -56°; C6-C7-C8-N9 -64°; C13-C14-O15-H24 2° | 0.44 |
| 4 | H16-O1-C2-C3 179°; C4-C5-C6-C7 -97°; C5-C6-C7-C8 58°; C6-C7-C8-N9 -113°; C13-C14-O15-H24 -3° | 0.87 |
| 5 | H16-O1-C2-C3 0°; C4-C5-C6-C7 -93°; C5-C6-C7-C8 178°; C6-C7-C8-N9 -84°; C13-C14-O15-H24 180° | 1.13 |

C=C[C@H](C(C)=O)[S@@](C)=O:

| conformer | shape | energy above the lowest (kcal/mol) |
| --- | --- | --- |
| 1 | C1-C2-C3-C4 -157°; C2-C3-C4-C5 152°; C2-C3-S7-C8 62° | 0.00 |
| 2 | C1-C2-C3-C4 10°; C2-C3-C4-C5 146°; C2-C3-S7-C8 73° | 2.01 |
| 3 | C1-C2-C3-C4 -116°; C2-C3-C4-C5 -38°; C2-C3-S7-C8 -63° | 2.16 |
| 4 | C1-C2-C3-C4 18°; C2-C3-C4-C5 84°; C2-C3-S7-C8 -174° | 3.87 |
| 5 | C1-C2-C3-C4 -125°; C2-C3-C4-C5 -175°; C2-C3-S7-C8 -57° | 3.89 |